## Calculated bond strengths (gas phase, 298.15 K, from a machine-learned potential, ±0.02 eV)

### COCCCCC#N

| bond | radicals formed | bond dissociation enthalpy (eV) |
| --- | --- | --- |
| C-O | [CH3] (methyl radical) + N#CCCCC[O] | 3.647 |
| C-C | [CH2]CCOC + [CH2]C#N | 3.649 |
| C-O | C[O] (methoxy radical) + [CH2]CCCC#N | 3.743 |
| C-C | [CH2]OC + [CH2]CCC#N | 3.793 |
| C-C | [CH2]COC + [CH2]CC#N | 3.993 |
| C-H | COCCC[CH]C#N + [H] (hydrogen atom) | 4.021 |
| C-H | CO[CH]CCCC#N + [H] (hydrogen atom) | 4.119 |
| C-H | [CH2]OCCCCC#N + [H] (hydrogen atom) | 4.179 |
| C-H | COCC[CH]CC#N + [H] (hydrogen atom) | 4.331 |
| C-H | COC[CH]CCC#N + [H] (hydrogen atom) | 4.343 |
| C-C | [CH2]CCCOC + [C]#N | 5.286 |

### C#Cc1coc(C#N)n1

| bond | radicals formed | bond dissociation enthalpy (eV) |
| --- | --- | --- |
| C-H | C#Cc1[c]oc(C#N)n1 + [H] (hydrogen atom) | 5.324 |
| C-H | [C]#Cc1coc(C#N)n1 + [H] (hydrogen atom) | 5.750 |
| C-C | C#Cc1co[c]n1 + [C]#N | 5.757 |
| C-C | [C]#C + N#Cc1n[c]co1 | 6.279 |

### CSCNS(C)(=O)=O

| bond | radicals formed | bond dissociation enthalpy (eV) |
| --- | --- | --- |
| C-S | C[S] + [CH2]NS(C)(=O)=O | 2.998 |
| N-S | CSC[NH] + C[S](=O)=O | 3.246 |
| C-S | CSCN[S](=O)=O + [CH3] (methyl radical) | 3.255 |
| C-S | [CH3] (methyl radical) + CS(=O)(=O)NC[S] | 3.279 |
| C-N | [CH2]SC + CS([NH])(=O)=O | 3.522 |
| C-H | CS[CH]NS(C)(=O)=O + [H] (hydrogen atom) | 3.996 |
| C-H | [CH2]SCNS(C)(=O)=O + [H] (hydrogen atom) | 4.130 |
| N-H | CSC[N]S(C)(=O)=O + [H] (hydrogen atom) | 4.361 |
| C-H | [CH2]S(=O)(=O)NCSC + [H] (hydrogen atom) | 4.500 |

### N#Cn1nnc(Br)n1

| bond | radicals formed | bond dissociation enthalpy (eV) |
| --- | --- | --- |
| C-Br | N#Cn1n[c]nn1 + [Br] (bromine atom) | 3.733 |
| C-N | [C]#N + BrC1=N[N]N=N1 | 4.501 |

### CC(O)C(=O)OCCl

| bond | radicals formed | bond dissociation enthalpy (eV) |
| --- | --- | --- |
| C-C | [CH3] (methyl radical) + O=C([CH]O)OCCl | 3.290 |
| C-H | C[C](O)C(=O)OCCl + [H] (hydrogen atom) | 3.528 |
| C-Cl | [CH2]OC(=O)C(C)O + [Cl] (chlorine atom) | 3.577 |
| C-O | CC(O)C([O])=O + [CH2]Cl | 3.819 |
| C-O | C[CH]C(=O)OCCl + [OH] (hydroxyl radical) | 3.914 |
| C-C | C[CH]O + O=[C]OCCl | 3.933 |
| C-O | CC(O)[C]=O + [O]CCl | 4.215 |
| C-H | CC(O)C(=O)O[CH]Cl + [H] (hydrogen atom) | 4.291 |
| C-H | [CH2]C(O)C(=O)OCCl + [H] (hydrogen atom) | 4.470 |
| O-H | CC([O])C(=O)OCCl + [H] (hydrogen atom) | 4.774 |

### C#CC1C=C1

| bond | radicals formed | bond dissociation enthalpy (eV) |
| --- | --- | --- |
| C-H | C#C[C]1C=C1 + [H] (hydrogen atom) | 4.092 |
| C-H | C#CC1[C]=C1 + [H] (hydrogen atom) | 4.689 |
| C-C | [C]#C + [CH]1C=C1 | 5.474 |
| C-H | [C]#CC1C=C1 + [H] (hydrogen atom) | 5.689 |

### CCc1ccc(CO)o1

| bond | radicals formed | bond dissociation enthalpy (eV) |
| --- | --- | --- |
| C-C | [CH3] (methyl radical) + [CH2]c1ccc(CO)o1 | 3.225 |
| C-O | [CH2]c1ccc(CC)o1 + [OH] (hydroxyl radical) | 3.351 |
| C-H | CCc1ccc([CH]O)o1 + [H] (hydrogen atom) | 3.512 |
| C-H | C[CH]c1ccc(CO)o1 + [H] (hydrogen atom) | 3.665 |
| C-H | [CH2]Cc1ccc(CO)o1 + [H] (hydrogen atom) | 4.428 |
| O-H | CCc1ccc(C[O])o1 + [H] (hydrogen atom) | 4.616 |
| C-C | CCc1cc[c]o1 + [CH2]O | 4.674 |
| C-C | [CH2]C (ethyl radical) + OCc1cc[c]o1 | 4.848 |
| C-H | CCc1[c]cc(CO)o1 + [H] (hydrogen atom) | 5.192 |
| C-H | CCc1c[c]c(CO)o1 + [H] (hydrogen atom) | 5.194 |